# Calculated reaction enthalpies from bond strengths (isolated molecules, 298.15 K, bond dissociation enthalpies in kcal/mol, ±0.6 kcal/mol)

O=S(=O)(NCC1CC1)c1cccc(F)c1 + BrBr -> O=S(=O)(NCBr)c1cccc(F)c1 + BrC1CC1: ΔH -2.9 kcal/mol
  broken: C-C in O=S(=O)(NCC1CC1)c1cccc(F)c1 95.2, Br-Br in BrBr 46.0
  formed: C-Br in O=S(=O)(NCBr)c1cccc(F)c1 66.6, C-Br in BrC1CC1 77.5

O=S(=O)(NCCO)c1cccc(Cl)c1 + S -> O=S(=O)(NCS)c1cccc(Cl)c1 + CO: ΔH 9.6 kcal/mol
  broken: C-C in O=S(=O)(NCCO)c1cccc(Cl)c1 84.0, S-H in S 90.9
  formed: C-S in O=S(=O)(NCS)c1cccc(Cl)c1 69.3, C-H in CO 96.0